# Reaction thermochemistry, calculated (isolated molecules, 298.15 K, ±0.03 eV)

reaction: heat of reaction (eV) | ΔG (eV)
C=C(C)CC(=C=O)c1ccc(OC)cc1 + ClCl ⇌ C=C(C)CC(=C=O)c1ccc(OC)c(Cl)c1 + Cl: -1.202 | -1.174
C=CCC(=C=O)COC + Cl ⇌ COCC(=C=O)CC(C)Cl: -0.813 | -0.317